Calculated proton affinities of CS(=O)(=O)CNC(=O)CCN (isolated molecules, 298.15 K, ±0.5 kcal/mol)

ion formed: atom, proton affinity (kcal/mol)
CS(=O)(=O)CNC(=O)CC[NH3+]: N, 228.9